**Computed vibrations (isolated molecules, harmonic)**

**FC(F)(F)O/C=C/C=C/C=C\S, C7H7F3OS**

Frequencies (harmonic, cm-1): 10, 34, 49, 61, 82, 105, 155, 215, 224, 266, 322, 359, 444, 480, 485, 504, 595, 625, 656, 704, 712, 757, 805, 874, 908, 921, 942, 982, 1000, 1101, 1156, 1178, 1209, 1219, 1246, 1279, 1323, 1333, 1334, 1360, 1398, 1610, 1668, 1712, 2733, 3144, 3150, 3169, 3183, 3212, 3214
Zero-point energy: 80.4 kcal/mol
Entropy at 298.15 K (vibrations below 60 cm^-1 counted as 60): 485.6 J/(mol K)
Rotational constants (GHz): 3.120, 0.185, 0.180

**FC(F)(F)O/C=C/C=C\C=C/S, C7H7F3OS**

Frequencies (harmonic, cm-1): 10, 14, 57, 68, 98, 138, 142, 144, 217, 308, 362, 365, 444, 474, 517, 518, 625, 627, 690, 710, 713, 751, 789, 834, 905, 924, 944, 982, 993, 1032, 1156, 1162, 1210, 1226, 1253, 1280, 1301, 1327, 1361, 1374, 1464, 1599, 1659, 1710, 2732, 3155, 3173, 3184, 3201, 3212, 3213
Zero-point energy: 80.5 kcal/mol
Entropy at 298.15 K (vibrations below 60 cm^-1 counted as 60): 481.8 J/(mol K)
Rotational constants (GHz): 3.578, 0.189, 0.185

**FC(F)(F)O/C=C/C=C\C=C\S, C7H7F3OS**

Frequencies (harmonic, cm-1): 8, 47, 60, 90, 118, 143, 155, 211, 250, 284, 294, 386, 408, 438, 479, 491, 612, 625, 659, 705, 756, 819, 821, 838, 905, 923, 952, 960, 996, 1058, 1160, 1177, 1210, 1248, 1255, 1287, 1300, 1325, 1331, 1366, 1453, 1609, 1660, 1712, 2703, 3154, 3166, 3173, 3175, 3199, 3212
Zero-point energy: 80.6 kcal/mol
Entropy at 298.15 K (vibrations below 60 cm^-1 counted as 60): 477.5 J/(mol K)
Rotational constants (GHz): 2.356, 0.194, 0.185